## Calculated reaction enthalpies from bond strengths (isolated molecules, 298.15 K, bond dissociation enthalpies in kJ/mol, ±2 kJ/mol)

NC(=O)CN=CCC=O + BrBr -> O=CBr + NC(=O)CN=CCBr: ΔH -38 kJ/mol
  broken: C-C in NC(=O)CN=CCC=O 296, Br-Br in BrBr 192
  formed: C-Br in O=CBr 283, C-Br in NC(=O)CN=CCBr 243